**Isomers, calculated (gas phase, 298.15 K)**

**C7H5F2N5S (±1 kJ/mol)**

isomer	relative enthalpy (kJ/mol)
FC(F)c1nc[nH]c1/N=C/c1ncns1	0.0
FC(F)c1nc[nH]c1/N=C\c1ncns1	13.3

**C7H12FNO3 (±2 kJ/mol)**

isomer	relative enthalpy (kJ/mol)
CC(=O)NCC(=O)C[C@H](O)CF	59.1
CC(=O)NC[C@H](C)OC(=O)CF	29.1
COC(=O)CC(=O)N(C)CCF	69.6
CC(=O)OCC(=O)N(C)CCF	61.5
CC(=O)N[C@H](CCF)OC(C)=O	0.0

**C11H13NOS (±1 kJ/mol)**

isomer	relative enthalpy (kJ/mol)
NC(=O)[C@H]1CCC=C[C@@H]1c1cccs1	0.0
NC(=O)[C@H]1CCC=C[C@H]1c1cccs1	5.0

**C5H5BrO2 (±1.5 kJ/mol)**

isomer	relative enthalpy (kJ/mol)
O=CCC(=O)/C=C/Br	55.1
O=C(O)[C@H]1[C@@H]2[C@H](Br)[C@H]12	99.9
C=C/C=C(\Br)C(=O)O	0.0
C#CCOC(=O)CBr	127.7
OCc1cocc1Br	54.0